Calculated positions (Å) and forces (kJ/mol/Å, ±0.9), a distorted molecule. Atoms in the order of the SMILES, hydrogens last

## C#CCC[C@@](N)(O)CF

Energy above the relaxed shape: 458.0 kJ/mol

atom	x (Å)	y (Å)	z (Å)	Fx (kJ/mol/Å)	Fy (kJ/mol/Å)	Fz (kJ/mol/Å)
C1	2.741	-0.039	-1.891	159.9	-14.0	-351.0
C2	2.244	-0.262	-0.810	186.4	81.6	-447.3
C3	1.649	-0.283	0.387	28.2	-243.1	802.3
C4	0.405	0.459	0.672	70.2	285.0	289.8
C5	-0.805	0.056	0.099	-413.5	-695.1	-511.1
N6	-0.757	-0.055	-1.443	-1647.9	667.4	668.5
O7	-1.005	-1.580	0.416	-121.5	313.8	425.3
C8	-2.131	0.585	0.588	290.6	294.6	-7.3
F9	-2.285	0.297	1.924	-26.4	16.1	-8.7
H10	3.245	0.018	-2.994	-159.3	-14.4	353.0
H11	1.381	-1.331	0.743	63.7	77.6	-68.0
H12	2.452	0.057	1.284	-178.2	-68.2	-230.6
H13	0.577	1.443	0.303	0.2	129.0	-4.5
H14	0.160	0.575	1.799	92.2	-33.1	-154.5
H15	0.001	-0.282	-1.602	1593.4	-529.3	-434.5
H16	-1.548	-0.550	-1.849	81.3	-6.7	48.4
H17	-1.417	-1.432	1.438	160.2	-118.3	-378.2
H18	-1.952	1.674	0.406	-54.2	-16.3	88.5
H19	-2.981	0.397	0.021	-125.3	-126.5	-80.1